**Conformers, calculated (gas phase, atoms numbered as in the SMILES, hydrogens last, machine-learned potential, ±0.1 kcal/mol)**

CP(C)c1cccc(/C=C\C2CCC2)c1:

| conformer | shape | relative energy (kcal/mol) |
| --- | --- | --- |
| 1 | C1-P2-C4-C5 -132°; C7-C8-C9-C10 142°; C9-C10-C11-C12 -145° | 0.00 |
| 2 | C1-P2-C4-C5 -118°; C7-C8-C9-C10 143°; C9-C10-C11-C12 -147° | 0.31 |
| 3 | C1-P2-C4-C5 -170°; C7-C8-C9-C10 150°; C9-C10-C11-C12 -159° | 1.46 |
| 4 | C1-P2-C4-C5 110°; C7-C8-C9-C10 143°; C9-C10-C11-C12 -142° | 1.64 |
| 5 | C1-P2-C4-C5 -174°; C7-C8-C9-C10 -37°; C9-C10-C11-C12 -154° | 2.00 |

CP(C)c1cccc(/C=C/[C@H]2CO2)c1:

| conformer | shape | relative energy (kcal/mol) |
| --- | --- | --- |
| 1 | C1-P2-C4-C5 -130°; C7-C8-C9-C10 -9°; C9-C10-C11-C12 -68° | 0.00 |
| 2 | C1-P2-C4-C5 -130°; C7-C8-C9-C10 9°; C9-C10-C11-C12 -68° | 0.06 |
| 3 | C1-P2-C4-C5 -131°; C7-C8-C9-C10 176°; C9-C10-C11-C12 -68° | 0.16 |
| 4 | C1-P2-C4-C5 -125°; C7-C8-C9-C10 -169°; C9-C10-C11-C12 -68° | 0.20 |
| 5 | C1-P2-C4-C5 173°; C7-C8-C9-C10 -180°; C9-C10-C11-C12 -67° | 0.21 |

CP(C)c1cccc(/C=C\[N+](=O)[O-])c1:

| conformer | shape | relative energy (kcal/mol) |
| --- | --- | --- |
| 1 | C1-P2-C4-C5 -69°; C7-C8-C9-C10 149°; C9-C10-N11-O12 -43° | 0.00 |
| 2 | C1-P2-C4-C5 130°; C7-C8-C9-C10 -150°; C9-C10-N11-O12 34° | 0.01 |
| 3 | C1-P2-C4-C5 -78°; C7-C8-C9-C10 -151°; C9-C10-N11-O12 -145° | 0.25 |
| 4 | C1-P2-C4-C5 -55°; C7-C8-C9-C10 34°; C9-C10-N11-O12 30° | 0.48 |
| 5 | C1-P2-C4-C5 -39°; C7-C8-C9-C10 -144°; C9-C10-N11-O12 -149° | 0.71 |

CP(C)c1cccc(/C=C/c2ccccc2)c1:

| conformer | shape | relative energy (kcal/mol) |
| --- | --- | --- |
| 1 | C1-P2-C4-C5 -49°; C7-C8-C9-C10 -178°; C9-C10-C11-C12 0° | 0.00 |
| 2 | C1-P2-C4-C5 -131°; C7-C8-C9-C10 1°; C9-C10-C11-C12 0° | 0.05 |
| 3 | C1-P2-C4-C5 -50°; C7-C8-C9-C10 2°; C9-C10-C11-C12 179° | 0.10 |
| 4 | C1-P2-C4-C5 -136°; C7-C8-C9-C10 -14°; C9-C10-C11-C12 -15° | 0.10 |
| 5 | C1-P2-C4-C5 2°; C7-C8-C9-C10 -2°; C9-C10-C11-C12 -179° | 0.19 |

CS(=O)(=O)/C=C/c1cccc(C(F)(F)F)c1:

| conformer | shape | relative energy (kcal/mol) |
| --- | --- | --- |
| 1 | C1-S2-C5-C6 -113°; C5-C6-C7-C8 -179°; C10-C11-C12-F13 46° | 0.00 |
| 2 | C1-S2-C5-C6 114°; C5-C6-C7-C8 -171°; C10-C11-C12-F13 31° | 0.06 |
| 3 | C1-S2-C5-C6 -113°; C5-C6-C7-C8 5°; C10-C11-C12-F13 -97° | 0.16 |
| 4 | C1-S2-C5-C6 -113°; C5-C6-C7-C8 5°; C10-C11-C12-F13 -162° | 0.19 |
| 5 | C1-S2-C5-C6 -115°; C5-C6-C7-C8 -5°; C10-C11-C12-F13 -30° | 0.23 |

CS(=O)(=O)/C=C\c1cccc(C(F)(F)F)c1:

| conformer | shape | relative energy (kcal/mol) |
| --- | --- | --- |
| 1 | C1-S2-C5-C6 51°; C5-C6-C7-C8 40°; C10-C11-C12-F13 -49° | 0.00 |
| 2 | C1-S2-C5-C6 -51°; C5-C6-C7-C8 -41°; C10-C11-C12-F13 -107° | 0.04 |
| 3 | C1-S2-C5-C6 -51°; C5-C6-C7-C8 -44°; C10-C11-C12-F13 -127° | 0.04 |
| 4 | C1-S2-C5-C6 -53°; C5-C6-C7-C8 146°; C10-C11-C12-F13 24° | 0.32 |
| 5 | C1-S2-C5-C6 52°; C5-C6-C7-C8 -143°; C10-C11-C12-F13 -180° | 0.46 |